Calculated electron affinities of radicals (isolated molecules, 298.15 K, from a machine-learned potential, ±0.02 eV)

| radical | anion | electron affinity (eV) |
| --- | --- | --- |
| N#Cc1ccsc1[NH] | N#Cc1ccsc1[NH-] | 2.424 |
| N#CC1=C[N]N=C1 | N#Cc1cn[n-]c1 | 3.941 |
| N#CC1=N[N]N=C1 | N#Cc1cn[n-]n1 | 4.408 |
| N#Cc1conc1[NH] | N#Cc1conc1[NH-] | 2.715 |